Electron affinities of radicals, calculated (gas phase, 298.15 K, machine-learned potential, ±1.9 kJ/mol)

radical: anion | electron affinity (kJ/mol)
- CCC1[N]C1C(N)=O: CCC1[N-]C1C(N)=O | 167.4
- CCC1N[C]1C(N)=O: CCC1N[C-]1C(N)=O | 142.3
- CCC1NC1C([NH])=O: CCC1NC1C([NH-])=O | 303.7
- CCC1[N]C1N(C)C: CCC1[N-]C1N(C)C | 117.5